Enthalpies of homolysis, calculated (gas phase, 298.15 K, some bonds left out, ±1.9 kJ/mol)

**N=CC=CCCl**

bond	radicals formed	enthalpy of homolysis (kJ/mol)
C-C	[CH]=N + [CH]=CCCl	435
C-C	[CH]=CC=N + [CH2]Cl	418
C-Cl	[CH2]C=CC=N + chlorine atom ([Cl])	274
N-H	[N]=CC=CCCl + hydrogen atom ([H])	383
C-H	N=[C]C=CCCl + hydrogen atom ([H])	406
C-H	N=C[C]=CCCl + hydrogen atom ([H])	448
C-H	N=CC=[C]CCl + hydrogen atom ([H])	457
C-H	N=CC=C[CH]Cl + hydrogen atom ([H])	338

**N=CC=CCN**

bond	radicals formed	enthalpy of homolysis (kJ/mol)
C-C	[CH]=N + [CH]=CCN	435
C-C	[CH]=CC=N + [CH2]N	396
C-N	[CH2]C=CC=N + amino radical ([NH2])	282
N-H	[N]=CC=CCN + hydrogen atom ([H])	380
C-H	N=[C]C=CCN + hydrogen atom ([H])	404
C-H	N=C[C]=CCN + hydrogen atom ([H])	443
C-H	N=CC=[C]CN + hydrogen atom ([H])	457
C-H	N=CC=C[CH]N + hydrogen atom ([H])	308
N-H	[NH]CC=CC=N + hydrogen atom ([H])	421

**N=CC=CN**

bond	radicals formed	enthalpy of homolysis (kJ/mol)
C-C	[CH]=N + [CH]=CN	467
C-N	[CH]=CC=N + amino radical ([NH2])	459
N-H	[N]=CC=CN + hydrogen atom ([H])	387
C-H	N=[C]C=CN + hydrogen atom ([H])	406
C-H	N=C[C]=CN + hydrogen atom ([H])	484
C-H	N=CC=[C]N + hydrogen atom ([H])	458
N-H	[NH]C=CC=N + hydrogen atom ([H])	383

**N=CC=COC(F)(F)F**

bond	radicals formed	enthalpy of homolysis (kJ/mol)
C-C	[CH]=N + [CH]=COC(F)(F)F	445
C-O	[CH]=CC=N + [O]C(F)(F)F	459
C-O	N=CC=C[O] + F[C](F)F	317
C-F	N=CC=CO[C](F)F + fluorine atom ([F])	535
N-H	[N]=CC=COC(F)(F)F + hydrogen atom ([H])	384
C-H	N=[C]C=COC(F)(F)F + hydrogen atom ([H])	403
C-H	N=C[C]=COC(F)(F)F + hydrogen atom ([H])	463
C-H	N=CC=[C]OC(F)(F)F + hydrogen atom ([H])	471

**N=CC=C[N+](=O)[O-]**

bond	radicals formed	enthalpy of homolysis (kJ/mol)
C-C	[CH]=N + [CH]=C[N+](=O)[O-]	436
N-H	[N]=CC=C[N+](=O)[O-] + hydrogen atom ([H])	386
C-H	N=[C]C=C[N+](=O)[O-] + hydrogen atom ([H])	373
C-H	N=C[C]=C[N+](=O)[O-] + hydrogen atom ([H])	455
C-H	N=CC=[C][N+](=O)[O-] + hydrogen atom ([H])	489
C-N	[CH]=CC=N + O=[N+][O-]	293

**N=CC=Cc1ccco1**

bond	radicals formed	enthalpy of homolysis (kJ/mol)
C-C	[CH]=N + [CH]=Cc1ccco1	444
C-C	[CH]=CC=N + [c]1ccco1	537
N-H	[N]=CC=Cc1ccco1 + hydrogen atom ([H])	382
C-H	N=[C]C=Cc1ccco1 + hydrogen atom ([H])	405
C-H	N=C[C]=Cc1ccco1 + hydrogen atom ([H])	457
C-H	N=CC=[C]c1ccco1 + hydrogen atom ([H])	445
C-H	N=CC=Cc1[c]cco1 + hydrogen atom ([H])	502
C-H	N=CC=Cc1c[c]co1 + hydrogen atom ([H])	503
C-H	N=CC=Cc1cc[c]o1 + hydrogen atom ([H])	502

**N=CC=Cc1cccs1**

bond	radicals formed	enthalpy of homolysis (kJ/mol)
C-C	[CH]=N + [CH]=Cc1cccs1	440
C-C	[CH]=CC=N + [c]1cccs1	520
N-H	[N]=CC=Cc1cccs1 + hydrogen atom ([H])	383
C-H	N=[C]C=Cc1cccs1 + hydrogen atom ([H])	380
C-H	N=C[C]=Cc1cccs1 + hydrogen atom ([H])	452
C-H	N=CC=[C]c1cccs1 + hydrogen atom ([H])	435
C-H	N=CC=Cc1[c]ccs1 + hydrogen atom ([H])	484
C-H	N=CC=Cc1c[c]cs1 + hydrogen atom ([H])	484
C-H	N=CC=Cc1cc[c]s1 + hydrogen atom ([H])	492

**NC(=O)C=CC=NF**

bond	radicals formed	enthalpy of homolysis (kJ/mol)
C-N	amino radical ([NH2]) + O=[C]C=CC=NF	415
C-C	N[C]=O + [CH]=CC=NF	416
F-N	[N]=CC=CC(N)=O + fluorine atom ([F])	287
N-H	[NH]C(=O)C=CC=NF + hydrogen atom ([H])	468
C-H	NC(=O)[C]=CC=NF + hydrogen atom ([H])	462
C-H	NC(=O)C=[C]C=NF + hydrogen atom ([H])	439